Conformers, calculated (gas phase, atoms numbered as in the SMILES, hydrogens last, ±0.1 kcal/mol)

**OC/N=C/CCl**

conformer: shape | energy above the lowest (kcal/mol)
- 1: H7-O1-C2-N3 -81°; O1-C2-N3-C4 -3°; N3-C4-C5-Cl6 -124° | 0.00
- 2: H7-O1-C2-N3 174°; O1-C2-N3-C4 -2°; N3-C4-C5-Cl6 125° | 1.19
- 3: H7-O1-C2-N3 50°; O1-C2-N3-C4 128°; N3-C4-C5-Cl6 -124° | 1.20

**OC/N=C\CCl**

- 1: H7-O1-C2-N3 -29°; O1-C2-N3-C4 -168°; N3-C4-C5-Cl6 -174° | 0.00
- 2: H7-O1-C2-N3 -72°; O1-C2-N3-C4 -51°; N3-C4-C5-Cl6 -150° | 0.13
- 3: H7-O1-C2-N3 -64°; O1-C2-N3-C4 -54°; N3-C4-C5-Cl6 121° | 1.31
- 4: H7-O1-C2-N3 176°; O1-C2-N3-C4 -178°; N3-C4-C5-Cl6 104° | 3.84

**CN(C)[C@]1(/C=N/C2CCCC2)CCC[C@]2(S(N)(=O)=O)CCS[C@H]21**

- 1: C1-N2-C4-C5 67°; N2-C4-C5-N6 -125°; C5-N6-C7-C8 -114°; C14-C15-S16-N17 26°; C15-S16-N17-H46 88°; N2 on C4 equatorial; C5 on C4 axial; S16 on C15 axial; C20 on C15 equatorial; S22 on C23 equatorial; hydrogen bond N17-H···N6 2.17 Å | 0.00
- 2: C1-N2-C4-C5 62°; N2-C4-C5-N6 -128°; C5-N6-C7-C8 129°; C14-C15-S16-N17 40°; C15-S16-N17-H46 -137°; hydrogen bond N17-H···N6 1.97 Å | 0.60
- 3: C1-N2-C4-C5 -171°; N2-C4-C5-N6 -132°; C5-N6-C7-C8 -120°; C14-C15-S16-N17 41°; C15-S16-N17-H46 -138°; hydrogen bond N17-H···N6 1.96 Å | 0.80
- 4: C1-N2-C4-C5 68°; N2-C4-C5-N6 -98°; C5-N6-C7-C8 -119°; C14-C15-S16-N17 -64°; C15-S16-N17-H46 -117°; N2 on C4 equatorial; C5 on C4 axial; S16 on C15 axial; C20 on C15 equatorial; S22 on C23 equatorial | 0.88
- 5: C1-N2-C4-C5 -180°; N2-C4-C5-N6 74°; C5-N6-C7-C8 130°; C14-C15-S16-N17 164°; C15-S16-N17-H46 74°; N2 on C4 equatorial; C5 on C4 axial; S16 on C15 axial; C20 on C15 equatorial; S22 on C23 equatorial; hydrogen bond N17-H···N6 2.00 Å | 1.81

**CN(C)[C@]1(/C=N/C2CCCC2)CCC[C@]2(S(N)(=O)=O)CCS[C@@H]21**

- 1: C1-N2-C4-C5 -61°; N2-C4-C5-N6 84°; C5-N6-C7-C8 -129°; C14-C15-S16-N17 167°; C15-S16-N17-H46 146°; N2 on C4 equatorial; C5 on C4 axial; S16 on C15 axial; C20 on C15 equatorial; S22 on C23 axial; hydrogen bond N17-H···N6 2.11 Å | 0.00
- 2: C1-N2-C4-C5 74°; N2-C4-C5-N6 -94°; C5-N6-C7-C8 119°; C14-C15-S16-N17 177°; C15-S16-N17-H46 -122°; N2 on C4 equatorial; C5 on C4 axial; S16 on C15 axial; C20 on C15 equatorial; S22 on C23 axial | 2.95
- 3: C1-N2-C4-C5 74°; N2-C4-C5-N6 -94°; C5-N6-C7-C8 120°; C14-C15-S16-N17 177°; C15-S16-N17-H46 -122°; N2 on C4 equatorial; C5 on C4 axial; S16 on C15 axial; C20 on C15 equatorial; S22 on C23 axial | 2.99
- 4: C1-N2-C4-C5 -61°; N2-C4-C5-N6 72°; C5-N6-C7-C8 -15°; C14-C15-S16-N17 -66°; C15-S16-N17-H46 127°; N2 on C4 equatorial; C5 on C4 axial; S16 on C15 axial; C20 on C15 equatorial; S22 on C23 axial | 5.49
- 5: C1-N2-C4-C5 -53°; N2-C4-C5-N6 -91°; C5-N6-C7-C8 44°; C14-C15-S16-N17 -70°; C15-S16-N17-H46 128°; N2 on C4 equatorial; C5 on C4 axial; S16 on C15 axial; C20 on C15 equatorial; S22 on C23 axial | 5.80